Computed tautomeric equilibria (isolated molecules, 298.15 K, ±0.4 to 0.8 kcal/mol)

tautomer A: tautomer B; ΔH (A to B) (kcal/mol); ΔG (A to B) (kcal/mol)
CSc1cc(N(C)C)ccc1NC(C)=O: C=C(O)Nc1ccc(N(C)C)cc1SC; 24.7; 25.4
CSc1cc(N(C)C)ccc1NC(C)=O: CSc1cc(N(C)C)ccc1N=C(C)O; 11.1; 11.7
CC(=O)NCSCS: C=C(O)NCSCS; 27.0; 27.4
CC(=O)NCSCS: CC(O)=NCSCS; 14.3; 14.0
CC#CCC(O)=CP(C)C: CC#CC=C(O)CP(C)C; -3.1; -2.7
CC#CCC(O)=CP(C)C: CC#CCC(=O)CP(C)C; -6.6; -6.7
N#CCOC(=O)CC1CC1: N#CCOC(O)=CC1CC1; 25.2; 24.9
CC(=O)CN(C=O)COC(F)(F)F: CC(O)=CN(C=O)COC(F)(F)F; 7.2; 8.7
CC(=O)CN(C=O)COC(F)(F)F: C=C(O)CN(C=O)COC(F)(F)F; 10.2; 11.4
C=CC(CC(C=C)C(C)C)C(=O)O: C=CC(CC(C=C)C(C)C)=C(O)O; 19.9; 20.2
CC(C)(C)CSCC=O: CC(C)(C)CSC=CO; 4.9; 5.3
O=C(CBr)Nc1cccc(-c2ccccc2)c1: OC(=CBr)Nc1cccc(-c2ccccc2)c1; 22.8; 23.0
O=C(CBr)Nc1cccc(-c2ccccc2)c1: OC(CBr)=Nc1cccc(-c2ccccc2)c1; 11.7; 12.3
OCCOC(=S)Cc1ccc(F)cc1: OCCOC(S)=Cc1ccc(F)cc1; 12.9; 12.2
CC(=O)OC1CC(Cc2ccccc2)OC1=O: C=C(O)OC1=C(O)OC(Cc2ccccc2)C1; 55.9; 55.6
CC(=O)OC1CC(Cc2ccccc2)OC1=O: CC(=O)OC1=C(O)OC(Cc2ccccc2)C1; 24.5; 24.2
CC(=O)OC1CC(Cc2ccccc2)OC1=O: C=C(O)OC1CC(Cc2ccccc2)OC1=O; 24.9; 25.1
CC1CC(C=O)CCC1OC(=O)c1ncccn1: CC1CC(=CO)CCC1OC(=O)c1ncccn1; 7.6; 7.7
Cc1ccc(C2CC(=O)NC2=O)cc1: Cc1ccc(C2=C(O)NC(=O)C2)cc1; 18.7; 18.3
Cc1ccc(C2CC(=O)NC2=O)cc1: Cc1ccc(C2CC(O)=NC2=O)cc1; 15.9; 15.9
Cc1ccc(C2CC(=O)NC2=O)cc1: Cc1ccc(C2C=C(O)NC2=O)cc1; 23.6; 23.2
Cc1ccc(C2CC(=O)NC2=O)cc1: Cc1ccc(C2CC(=O)N=C2O)cc1; 15.6; 15.7